# Conformers (calculated, gas phase, atoms numbered as in the SMILES, hydrogens last, ±0.1 kcal/mol)

## C#CCCN

| conformer | shape | relative energy (kcal/mol) |
| --- | --- | --- |
| 1 | C2-C3-C4-N5 -60°; C3-C4-N5-H11 -60° | 0.00 |
| 2 | C2-C3-C4-N5 64°; C3-C4-N5-H11 -180° | 0.06 |
| 3 | C2-C3-C4-N5 -180°; C3-C4-N5-H11 59° | 0.73 |
| 4 | C2-C3-C4-N5 65°; C3-C4-N5-H11 69° | 2.16 |

## c1cnc2c(OC3CCOCC3)cccc2c1

| conformer | shape | relative energy (kcal/mol) |
| --- | --- | --- |
| 1 | C4-C5-O6-C7 176°; C5-O6-C7-C8 165°; O6 on C7 axial | 0.00 |
| 2 | C4-C5-O6-C7 -68°; C5-O6-C7-C8 149°; O6 on C7 equatorial | 0.23 |
| 3 | C4-C5-O6-C7 68°; C5-O6-C7-C8 80°; O6 on C7 axial | 0.35 |
| 4 | C4-C5-O6-C7 -177°; C5-O6-C7-C8 77°; O6 on C7 equatorial | 0.63 |

## CC(=O)OCC(O)(O)C#N

| conformer | shape | relative energy (kcal/mol) |
| --- | --- | --- |
| 1 | C1-C2-O4-C5 176°; C2-O4-C5-C6 87°; O4-C5-C6-O7 -180°; C5-C6-O7-H16 175°; C5-C6-O8-H17 -27°; hydrogen bond O8-H···O3 1.99 Å | 0.00 |
| 2 | C1-C2-O4-C5 176°; C2-O4-C5-C6 70°; O4-C5-C6-O7 35°; C5-C6-O7-H16 -175°; C5-C6-O8-H17 41°; hydrogen bond O8-H···O3 1.81 Å | 0.52 |
| 3 | C1-C2-O4-C5 178°; C2-O4-C5-C6 70°; O4-C5-C6-O7 -92°; C5-C6-O7-H16 39°; C5-C6-O8-H17 157°; hydrogen bond O7-H···O3 1.83 Å | 0.55 |
| 4 | C1-C2-O4-C5 172°; C2-O4-C5-C6 90°; O4-C5-C6-O7 -61°; C5-C6-O7-H16 -16°; C5-C6-O8-H17 -77°; hydrogen bond O7-H···O3 1.93 Å | 2.27 |
| 5 | C1-C2-O4-C5 179°; C2-O4-C5-C6 -178°; O4-C5-C6-O7 -52°; C5-C6-O7-H16 48°; C5-C6-O8-H17 -175° | 2.31 |

## CC(=O)N/C=N/N

| conformer | shape | relative energy (kcal/mol) |
| --- | --- | --- |
| 1 | C1-C2-N4-C5 180°; C2-N4-C5-N6 -177°; C5-N6-N7-H13 -33° | 0.00 |
| 2 | C1-C2-N4-C5 0°; C2-N4-C5-N6 -179°; C5-N6-N7-H13 39° | 2.25 |
| 3 | C1-C2-N4-C5 0°; C2-N4-C5-N6 4°; C5-N6-N7-H13 -35° | 4.03 |

## C=C[C@@H](O/C=C/Cc1ccccc1)P(C)C

| conformer | shape | relative energy (kcal/mol) |
| --- | --- | --- |
| 1 | C1-C2-C3-O4 -7°; C2-C3-O4-C5 -78°; C3-O4-C5-C6 173°; C5-C6-C7-C8 0°; C6-C7-C8-C9 88° | 0.00 |
| 2 | C1-C2-C3-O4 140°; C2-C3-O4-C5 -76°; C3-O4-C5-C6 1°; C5-C6-C7-C8 117°; C6-C7-C8-C9 118° | 0.51 |
| 3 | C1-C2-C3-O4 -2°; C2-C3-O4-C5 -136°; C3-O4-C5-C6 -2°; C5-C6-C7-C8 119°; C6-C7-C8-C9 115° | 0.77 |
| 4 | C1-C2-C3-O4 146°; C2-C3-O4-C5 -74°; C3-O4-C5-C6 -1°; C5-C6-C7-C8 -3°; C6-C7-C8-C9 92° | 1.50 |
| 5 | C1-C2-C3-O4 -7°; C2-C3-O4-C5 -157°; C3-O4-C5-C6 2°; C5-C6-C7-C8 120°; C6-C7-C8-C9 154° | 1.53 |

## CSc1ccccc1C(F)F

| conformer | shape | relative energy (kcal/mol) |
| --- | --- | --- |
| 1 | C1-S2-C3-C4 -93°; C7-C8-C9-F10 -18° | 0.00 |
| 2 | C1-S2-C3-C4 87°; C7-C8-C9-F10 119° | 2.86 |